Calculated positions (pm) and forces (nN, ±0.014), one bond to hydrogen stretched or pressed. Atoms in the order of the SMILES, hydrogens last

molecule	bond	relaxed length (pm)	length (pm)	force on H, away from its neighbour (nN)	energy above the relaxed shape (zJ)
C=C[C@@H](S)N/C=C/C(F)F	S4–H15	133.7	160.5	-5.665	96
CS/C=C(/S)C1CC1	C1–H10	108.7	95.7	10.248	58
C#CCCC(=O)/N=C\P(C)C	C11–H22	109.0	130.8	-6.387	85
CC(C)c1cc(-c2ccc([N+](=O)[O-])cc2)no1	C8–H26	108.0	99.3	6.345	25
C=CO[C@@H](/C=C\C(=O)O)C1CC1	C2–H15	108.0	99.4	6.247	25
CP(C)c1ccc(C(=O)O)[nH]1	C3–H17	108.8	130.6	-6.407	86
C=C/C=C\C=C/C(C)(C)C	C8–H18	109.1	120.1	-4.243	26

C=C[C@@H](S)N/C=C/C(F)F

{"atoms": ["C", "C", "C", "S", "N", "C", "C", "C", "F", "F", "H", "H", "H", "H", "H", "H", "H", "H", "H"],
 "positions": [[-231.6, -187.9, 122.7], [-216.9, -55.6, 118.5], [-98.0, 16.5, 62.7], [-45.8, 149.3, 180.4], [6.8, -73.0, 24.5], [111.6, -29.5, -53.6], [120.0, 86.1, -120.8], [236.5, 112.5, -207.3], [198.4, 129.4, -337.5], [298.1, 229.0, -172.0], [-320.7, -231.4, 165.6], [-157.7, -255.4, 82.1], [-294.2, 9.0, 157.8], [-128.7, 72.5, -25.7], [-60.6, 58.0, 311.6], [31.9, -139.9, 95.3], [192.2, -101.4, -61.5], [45.2, 163.8, -116.2], [311.1, 33.0, -204.6]],
 "forces": [[-0.022, 0.03, 0.017], [-0.019, -0.076, -0.071], [0.043, -0.088, 0.163], [-0.535, -3.178, 4.562], [0.01, 0.024, -0.055], [-0.017, -0.008, 0.016], [-0.002, 0.012, 0.004], [0.02, -0.039, 0.024], [-0.011, 0.005, -0.034], [0.013, 0.023, 0.005], [0.032, 0.005, -0.006], [0.005, -0.001, -0.004], [-0.013, 0.033, 0.014], [-0.012, 0.066, -0.014], [0.525, 3.192, -4.651], [0.01, -0.013, 0.032], [-0.018, 0.009, -0.002], [-0.005, 0.002, 0.001], [-0.008, -0.003, -0.001]]}

CS/C=C(/S)C1CC1

{"atoms": ["C", "S", "C", "C", "S", "C", "C", "C", "H", "H", "H", "H", "H", "H", "H", "H", "H", "H"],
 "positions": [[80.1, 146.4, 295.8], [-11.1, 132.9, 140.9], [100.7, 31.0, 53.1], [78.9, -19.0, -69.5], [216.6, -93.1, -152.2], [-46.8, -4.3, -146.6], [-179.7, -29.8, -81.4], [-125.9, -127.8, -181.5], [92.7, 48.8, 341.9], [165.2, 187.8, 281.5], [20.6, 209.4, 361.5], [195.6, 13.5, 102.4], [148.1, -192.2, -210.6], [-44.0, 72.1, -223.4], [-179.1, -59.6, 22.3], [-262.5, 33.1, -110.4], [-89.5, -222.1, -143.0], [-171.6, -132.6, -279.2]],
 "forces": [[-8.757, -4.244, 1.657], [-0.079, -0.014, -0.032], [0.005, 0.034, 0.056], [-0.006, -0.014, -0.033], [0.007, -0.004, -0.014], [0.039, 0.034, -0.009], [-0.018, -0.014, 0.032], [-0.015, -0.018, -0.041], [-0.163, -0.049, 0.035], [9.092, 4.434, -1.647], [-0.111, -0.124, -0.015], [0.011, -0.015, -0.019], [-0.005, 0.0, 0.008], [-0.003, -0.024, 0.016], [-0.001, -0.001, -0.018], [-0.003, 0.0, -0.004], [-0.013, 0.016, -0.007], [0.021, 0.002, 0.031]]}

C#CCCC(=O)/N=C\P(C)C

{"atoms": ["C", "C", "C", "C", "C", "O", "N", "C", "P", "C", "C", "H", "H", "H", "H", "H", "H", "H", "H", "H", "H", "H", "H"],
 "positions": [[382.4, 328.8, -107.5], [328.2, 242.3, -43.5], [259.7, 138.9, 33.6], [108.8, 160.5, 34.4], [37.5, 54.4, 114.1], [93.5, -34.5, 174.1], [-101.7, 73.1, 121.0], [-179.4, 0.5, 50.9], [-124.4, -130.0, -66.9], [-111.1, -269.7, 51.8], [-287.5, -166.7, -142.3], [431.2, 404.7, -163.5], [282.3, 40.8, -8.0], [297.0, 138.2, 135.9], [68.6, 159.1, -67.2], [83.2, 258.0, 76.2], [-286.4, 19.5, 60.9], [-202.0, -282.4, 110.4], [-91.9, -360.9, -4.7], [-27.2, -250.8, 118.5], [-364.3, -185.7, -67.3], [-276.0, -272.5, -218.3], [-318.7, -83.6, -205.4]],
 "forces": [[0.047, 0.085, -0.061], [-0.035, -0.042, 0.04], [-0.009, -0.037, -0.01], [0.005, 0.041, -0.012], [0.037, -0.022, 0.012], [-0.012, 0.008, -0.007], [-0.005, 0.007, 0.002], [-0.05, -0.028, -0.024], [0.101, -0.209, -0.136], [0.054, 0.002, 0.014], [0.583, -4.46, -3.24], [-0.018, -0.03, 0.019], [-0.002, 0.011, 0.001], [0.005, 0.002, 0.013], [0.002, -0.002, 0.014], [0.002, -0.018, -0.008], [-0.05, 0.014, 0.016], [-0.019, 0.0, 0.008], [-0.014, 0.022, -0.003], [-0.023, -0.001, -0.017], [-0.029, -0.278, -0.123], [-0.588, 5.165, 3.711], [0.018, -0.231, -0.21]]}

CC(C)c1cc(-c2ccc([N+](=O)[O-])cc2)no1

{"atoms": ["C", "C", "C", "C", "C", "C", "C", "C", "C", "C", "N", "O", "O", "C", "C", "N", "O", "H", "H", "H", "H", "H", "H", "H", "H", "H", "H", "H", "H"],
 "positions": [[-329.7, 274.2, 112.1], [-328.3, 144.1, 31.8], [-392.1, 30.2, 110.0], [-188.9, 109.0, -7.8], [-106.4, 5.2, 20.2], [14.0, 37.2, -48.9], [139.4, -39.0, -55.1], [148.6, -164.0, 6.2], [266.7, -236.8, 1.2], [374.8, -182.5, -66.1], [500.0, -258.9, -71.8], [593.5, -209.8, -133.3], [503.0, -367.0, -14.9], [368.9, -58.5, -128.1], [250.4, 13.1, -122.1], [3.2, 151.2, -113.1], [-125.0, 197.1, -87.3], [-273.8, 261.7, 204.9], [-284.9, 355.8, 55.9], [-432.1, 301.4, 137.3], [-384.7, 160.0, -60.5], [-338.5, 12.9, 203.3], [-495.1, 55.4, 134.9], [-392.8, -62.5, 53.0], [-128.2, -80.7, 80.8], [70.2, -202.1, 53.8], [276.0, -333.6, 48.0], [455.8, -20.2, -179.2], [242.9, 110.1, -169.0]],
 "forces": [[-0.038, -0.016, 0.018], [0.015, 0.005, 0.009], [-0.049, -0.002, 0.0], [-0.015, 0.045, -0.013], [0.04, -0.014, -0.025], [-0.02, -0.012, 0.003], [0.116, 0.029, -0.043], [4.797, 2.309, -2.912], [0.093, 0.087, -0.072], [0.03, -0.047, 0.014], [-0.041, 0.016, -0.009], [0.021, 0.008, -0.002], [0.008, -0.006, 0.003], [-0.041, -0.008, 0.027], [0.037, 0.062, -0.043], [0.015, -0.009, 0.005], [-0.012, -0.015, 0.011], [0.004, 0.003, 0.003], [0.011, 0.013, -0.012], [0.017, 0.001, -0.013], [-0.001, -0.003, 0.001], [0.007, -0.002, 0.011], [0.018, 0.0, 0.006], [0.009, -0.005, -0.015], [0.005, -0.021, 0.019], [-5.016, -2.417, 3.043], [-0.02, 0.006, -0.002], [0.005, 0.009, -0.011], [0.002, -0.017, -0.001]]}

C=CO[C@@H](/C=C\C(=O)O)C1CC1

{"atoms": ["C", "C", "O", "C", "C", "C", "C", "O", "O", "C", "C", "C", "H", "H", "H", "H", "H", "H", "H", "H", "H", "H", "H", "H"],
 "positions": [[19.6, -156.3, -246.5], [45.9, -217.9, -131.1], [50.4, -164.3, -6.7], [26.0, -24.3, 3.1], [-121.1, 1.2, -15.2], [-180.2, 114.3, -54.9], [-106.2, 235.6, -93.3], [12.8, 253.6, -82.6], [-188.9, 329.2, -144.3], [69.6, 20.6, 140.6], [187.5, -42.6, 207.8], [48.4, -67.6, 260.0], [21.4, -215.1, -336.9], [-3.4, -51.2, -254.5], [66.0, -315.2, -127.2], [84.8, 28.3, -72.0], [-184.1, -83.2, 10.7], [-287.9, 120.1, -61.7], [-133.3, 404.9, -166.6], [56.6, 127.0, 154.6], [252.6, 21.8, 264.7], [235.6, -124.4, 156.5], [7.1, -165.7, 242.4], [19.3, -20.7, 352.7]],
 "forces": [[-0.006, 0.093, 0.081], [-1.232, 5.883, -0.411], [-0.022, 0.159, 0.082], [-0.016, -0.051, 0.007], [0.05, -0.064, 0.036], [-0.1, 0.035, -0.018], [0.046, 0.006, -0.005], [-0.01, 0.0, -0.004], [0.0, 0.029, 0.0], [-0.013, 0.044, 0.007], [-0.025, -0.021, -0.011], [0.01, -0.009, -0.007], [-0.001, -0.001, 0.006], [-0.002, -0.001, -0.034], [1.259, -6.114, 0.254], [0.015, 0.017, -0.012], [0.002, 0.008, -0.004], [0.03, -0.003, 0.0], [-0.007, -0.018, 0.004], [0.0, -0.005, 0.003], [0.025, 0.024, 0.013], [0.003, -0.013, -0.003], [0.0, -0.008, 0.005], [-0.006, 0.007, 0.009]]}

CP(C)c1ccc(C(=O)O)[nH]1

{"atoms": ["C", "P", "C", "C", "C", "C", "C", "C", "O", "O", "N", "H", "H", "H", "H", "H", "H", "H", "H", "H", "H"],
 "positions": [[-91.0, 92.8, -266.9], [60.4, 109.9, -164.3], [31.6, 278.5, -97.4], [11.5, 11.0, -20.4], [-101.1, 11.1, 61.4], [-84.3, -88.9, 158.9], [38.4, -148.3, 134.8], [110.8, -255.9, 200.1], [219.3, -295.8, 164.5], [44.6, -307.4, 305.4], [94.2, -86.8, 26.6], [-83.1, 159.9, -352.5], [-181.3, 116.9, -210.9], [-98.3, -9.2, -304.0], [43.6, 350.9, -178.0], [-68.2, 289.0, -54.7], [120.4, 304.5, -5.2], [-185.8, 76.9, 50.8], [-151.9, -115.9, 238.0], [101.2, -377.1, 340.6], [183.9, -111.8, -11.5]],
 "forces": [[-0.009, 0.099, 0.011], [0.188, -0.012, 0.191], [3.828, 1.013, 3.867], [0.017, -0.013, -0.031], [-0.061, 0.049, -0.02], [0.007, -0.023, 0.024], [0.0, -0.031, 0.045], [-0.039, 0.022, -0.013], [0.038, -0.015, -0.003], [-0.014, 0.017, -0.007], [0.018, 0.022, -0.046], [-0.009, -0.015, 0.003], [-0.026, -0.001, -0.004], [0.014, 0.0, 0.014], [0.213, 0.081, 0.207], [0.177, 0.07, 0.252], [-4.374, -1.235, -4.516], [0.023, -0.017, 0.008], [-0.004, -0.002, 0.003], [0.01, -0.017, 0.009], [0.0, 0.007, 0.002]]}

C=C/C=C\C=C/C(C)(C)C

{"atoms": ["C", "C", "C", "C", "C", "C", "C", "C", "C", "C", "H", "H", "H", "H", "H", "H", "H", "H", "H", "H", "H", "H", "H", "H", "H", "H"],
 "positions": [[-267.9, 158.2, -383.9], [-178.7, 102.0, -301.1], [-183.9, 118.5, -157.1], [-98.5, 65.1, -66.9], [15.3, -19.0, -98.9], [103.1, -74.5, -13.3], [109.1, -66.3, 138.0], [229.5, -148.2, 184.8], [128.9, 78.3, 184.8], [-16.9, -125.8, 201.8], [-348.6, 219.4, -345.9], [-261.9, 144.1, -490.8], [-99.6, 41.4, -343.2], [-265.1, 179.9, -119.9], [-117.1, 87.4, 37.0], [31.7, -39.6, -203.9], [181.6, -134.3, -58.6], [238.5, -145.4, 304.5], [219.9, -252.4, 153.9], [322.1, -108.6, 142.7], [219.4, 120.6, 141.0], [139.1, 81.0, 293.4], [45.4, 142.3, 157.2], [-106.6, -70.9, 174.4], [-7.7, -124.0, 310.6], [-30.2, -229.4, 170.6]],
 "forces": [[0.055, -0.034, -0.028], [-0.036, 0.014, 0.016], [0.01, -0.01, -0.008], [-0.01, 0.007, -0.026], [0.004, 0.008, 0.028], [0.064, -0.073, -0.029], [0.01, 0.058, 0.222], [0.245, 0.115, 3.734], [-0.019, 0.022, 0.027], [0.016, -0.054, 0.043], [-0.025, 0.018, 0.021], [-0.011, 0.013, 0.009], [0.013, -0.006, -0.016], [-0.002, 0.0, 0.003], [0.002, 0.003, 0.019], [0.009, -0.006, -0.001], [-0.019, 0.014, -0.004], [-0.295, -0.108, -4.231], [0.005, -0.019, 0.152], [0.016, 0.008, 0.159], [-0.009, -0.003, 0.001], [0.003, -0.011, -0.015], [0.009, -0.002, -0.021], [-0.029, 0.019, -0.018], [-0.002, 0.012, -0.038], [0.0, 0.019, -0.002]]}